**Reaction thermochemistry (calculated, isolated molecules, 298.15 K, ±0.6 kcal/mol)**

reaction                                                                      type                                heat of reaction (kcal/mol)
COCCP(=O)(O)O + C (methane) → CCP(=O)(O)O + COC (dimethyl ether)              exchange of groups with methane     7.7
COCCP(=O)(O)O + C (methane) → CCOC + CP(=O)(O)O (methylphosphonic acid)       exchange of groups with methane     3.3
COCCP(=O)(O)O + ClCl (chlorine) → COC(Cl)CP(=O)(O)O + Cl (hydrogen chloride)  chlorination of a saturated carbon  -32.8
COCCP(=O)(O)O + ClCl (chlorine) → O=P(O)(O)CCOCCl + Cl (hydrogen chloride)    chlorination of a saturated carbon  -30.2